## Proton affinities (calculated, gas phase, 298.15 K, machine-learned potential, ±2 kJ/mol)

### O=[N+]([O-])CC(O)CCc1ccccc1

ion formed: atom; proton affinity (kJ/mol)
O=[N+]([O-])CC([OH2+])CCc1ccccc1: O; 841

### O=[N+]([O-])CC(O)COP(=O)(O)O

O=[N+]([O-])CC(O)COP(O)(O)=[OH+]: O; 875

### O=[N+]([O-])CC(O)CP(=O)(O)O

O=[N+]([O-])CC(O)CP(O)(O)=[OH+]: O; 864